Conformers (computed, isolated molecules, atoms numbered as in the SMILES, hydrogens last, ±0.1 kcal/mol):

**CC(=O)[C@@]12C[C@]1(N(C)CNN)C[C@](N)(F)N2**

conformer: shape, ΔE (kcal/mol)
1: C1-C2-C4-C5 173°; C5-C6-N7-C8 -82°; C6-N7-C9-N10 -122°; N7-C9-N10-N11 -56°; C9-N10-N11-H28 82°, 0.00
2: C1-C2-C4-C5 169°; C5-C6-N7-C8 -83°; C6-N7-C9-N10 -149°; N7-C9-N10-N11 177°; C9-N10-N11-H28 -89°, 0.72
3: C1-C2-C4-C5 -13°; C5-C6-N7-C8 -79°; C6-N7-C9-N10 77°; N7-C9-N10-N11 180°; C9-N10-N11-H28 85°, 1.00
4: C1-C2-C4-C5 -13°; C5-C6-N7-C8 -82°; C6-N7-C9-N10 75°; N7-C9-N10-N11 91°; C9-N10-N11-H28 -152°, 1.14
5: C1-C2-C4-C5 172°; C5-C6-N7-C8 -72°; C6-N7-C9-N10 -142°; N7-C9-N10-N11 65°; C9-N10-N11-H28 -74°, 1.18

**C[C@@H](CN(C)C)c1ccc(NC(=O)n2ccnn2)cc1**

1: C1-C2-C3-N4 -54°; C2-C3-N4-C5 -67°; C1-C2-C7-C8 123°; C9-C10-N11-C12 -3°; C10-N11-C12-O13 0°; hydrogen bond N11-H···N18 2.12 Å, 0.00
2: C1-C2-C3-N4 174°; C2-C3-N4-C5 62°; C1-C2-C7-C8 -68°; C9-C10-N11-C12 -177°; C10-N11-C12-O13 0°; hydrogen bond N11-H···N18 2.13 Å, 0.30
3: C1-C2-C3-N4 -161°; C2-C3-N4-C5 164°; C1-C2-C7-C8 -67°; C9-C10-N11-C12 178°; C10-N11-C12-O13 1°; hydrogen bond N11-H···N18 2.13 Å, 1.30
4: C1-C2-C3-N4 66°; C2-C3-N4-C5 -134°; C1-C2-C7-C8 -32°; C9-C10-N11-C12 179°; C10-N11-C12-O13 0°; hydrogen bond N11-H···N18 2.13 Å, 1.36
5: C1-C2-C3-N4 -171°; C2-C3-N4-C5 -75°; C1-C2-C7-C8 -62°; C9-C10-N11-C12 0°; C10-N11-C12-O13 0°; hydrogen bond N11-H···N18 2.13 Å, 1.82